## Calculated tautomers (gas phase, 298.15 K, ±0.014 eV)

tautomer A: tautomer B; ΔH (A to B) (eV); ΔG (A to B) (eV)
N=C(O)C=C=O: NC(=O)C=C=O; -0.507; -0.527
N=C(O)C#CO: NC(=O)C=C=O; -2.041; -2.024
N=C(O)COCCN: NCCOCC(N)=O; -0.546; -0.561
NCCOC=C(N)O: NCCOCC(N)=O; -0.959; -0.988